Bond dissociation enthalpies, computed (gas phase, 298.15 K, machine-learned potential, ±0.5 kcal/mol)

CS(=O)(=O)CC(N)CC1CC1

bond,radicals formed,bond dissociation enthalpy (kcal/mol)
C-S,[CH3] + NC(CC1CC1)C[S](=O)=O,71.7
C-S,C[S](=O)=O + [CH2]C(N)CC1CC1,73.4
C-C,[CH2]S(C)(=O)=O + N[CH]CC1CC1,86.4
C-N,CS(=O)(=O)C[CH]CC1CC1 + [NH2],85.0
C-C,CS(=O)(=O)C[CH]N + [CH2]C1CC1,76.3
C-C,[CH2]C(N)CS(C)(=O)=O + [CH]1CC1,99.7
C-H,[CH2]S(=O)(=O)CC(N)CC1CC1 + [H],104.3
C-H,CS(=O)(=O)[CH]C(N)CC1CC1 + [H],99.9
C-H,CS(=O)(=O)C[C](N)CC1CC1 + [H],89.0
N-H,CS(=O)(=O)CC([NH])CC1CC1 + [H],101.4
C-H,CS(=O)(=O)CC(N)[CH]C1CC1 + [H],97.3
C-H,CS(=O)(=O)CC(N)C[C]1CC1 + [H],105.7
C-H,CS(=O)(=O)CC(N)CC1[CH]C1 + [H],109.0

CS(=O)(=O)CC(N)CCN

bond,radicals formed,bond dissociation enthalpy (kcal/mol)
C-S,[CH3] + NCCC(N)C[S](=O)=O,71.6
C-S,C[S](=O)=O + [CH2]C(N)CCN,73.4
C-C,[CH2]S(C)(=O)=O + N[CH]CCN,87.3
C-N,CS(=O)(=O)C[CH]CCN + [NH2],82.4
C-C,CS(=O)(=O)C[CH]N + [CH2]CN,79.8
C-C,[CH2]C(N)CS(C)(=O)=O + [CH2]N,83.9
C-N,[CH2]CC(N)CS(C)(=O)=O + [NH2],85.4
C-H,[CH2]S(=O)(=O)CC(N)CCN + [H],104.4
C-H,CS(=O)(=O)[CH]C(N)CCN + [H],100.3
C-H,CS(=O)(=O)C[C](N)CCN + [H],88.4
N-H,CS(=O)(=O)CC([NH])CCN + [H],102.0
C-H,CS(=O)(=O)CC(N)[CH]CN + [H],98.8
C-H,CS(=O)(=O)CC(N)C[CH]N + [H],90.6
N-H,CS(=O)(=O)CC(N)CC[NH] + [H],99.7